Calculated enthalpies of isomers (isolated molecules, 298.15 K):

C7H16NOPS (±0.2 kcal/mol)

isomer,enthalpy above the lowest of these (kcal/mol)
CN(/C=C/[S@@](C)=O)CP(C)C,0.0
CN(/C=C\[S@@](C)=O)CP(C)C,4.2

C12H16N2O (±0.2 kcal/mol)

isomer,enthalpy above the lowest of these (kcal/mol)
Cc1ccc(/C=C/N(C)CC(N)=O)cc1,0.0
Cc1ccc(/C=C\N(C)CC(N)=O)cc1,4.1

C7H15N3O2 (±0.2 kcal/mol)

isomer,enthalpy above the lowest of these (kcal/mol)
CN(C)[C@@H]1CCC[C@@H]([N+](=O)[O-])N1,0.0
CN(C)[C@@H]1CCC[C@H]([N+](=O)[O-])N1,3.6

C10H17NO2 (±0.6 kcal/mol)

isomer,enthalpy above the lowest of these (kcal/mol)
C=C[C@@H](CC)OC/C=C\NC(C)=O,0.0
C=C[C@@H](CC(C)=O)OC/C=C/CN,19.6
C=C[C@@H](OC/C=C/C(C)=O)N(C)C,25.6

C10H12SSi (±0.2 kcal/mol)

isomer,enthalpy above the lowest of these (kcal/mol)
[SiH3][C@H]1C=C[C@@H](c2cccs2)C=C1,0.0
[SiH3][C@H]1C=C[C@H](c2cccs2)C=C1,0.1

C15H20O2 (±0.3 kcal/mol)

isomer,enthalpy above the lowest of these (kcal/mol)
CC(C)(C)/C=C/C(=O)OCCc1ccccc1,0.0
CC(C)(C)/C=C\C(=O)OCCc1ccccc1,4.8

C6H11NO3 (±0.5 kcal/mol)

isomer,enthalpy above the lowest of these (kcal/mol)
CCCOC(=O)[C@@H](N)C=O,0.0
CC[C@@H](N)C(=O)OCC=O,1.2
C=C[C@@H](N)C(=O)OCOC,20.3

C13H17BN2O6S (±0.3 kcal/mol)

isomer,enthalpy above the lowest of these (kcal/mol)
CS(=O)(=O)[C@@H]1CC[C@H](COc2cc3nc[nH]c3cc2B(O)O)O1,0.0
CS(=O)(=O)[C@@H]1CC[C@@H](COc2cc3nc[nH]c3cc2B(O)O)O1,0.4